Bond strengths (computed, gas phase, 298.15 K, ±2 kJ/mol)

Cc1ccc(C2CC(=O)OC2=O)cc1

bond,radicals formed,bond dissociation enthalpy (kJ/mol)
C-H,Cc1ccc([C]2CC(=O)OC2=O)cc1 + [H] (hydrogen atom),332
C-H,[CH2]c1ccc(C2CC(=O)OC2=O)cc1 + [H] (hydrogen atom),375
C-H,Cc1ccc(C2[CH]C(=O)OC2=O)cc1 + [H] (hydrogen atom),396
C-C,Cc1cc[c]cc1 + O=C1[CH]CC(=O)O1,402
C-C,[CH3] (methyl radical) + O=C1CC(c2cc[c]cc2)C(=O)O1,435
C-H,Cc1c[c]c(C2CC(=O)OC2=O)cc1 + [H] (hydrogen atom),468
C-H,Cc1[c]cc(C2CC(=O)OC2=O)cc1 + [H] (hydrogen atom),473

N#CCC1CC(=O)OC1=O

bond,radicals formed,bond dissociation enthalpy (kJ/mol)
C-C,[CH2]C#N + O=C1[CH]CC(=O)O1,314
C-H,N#CC[C]1CC(=O)OC1=O + [H] (hydrogen atom),385
C-H,N#C[CH]C1CC(=O)OC1=O + [H] (hydrogen atom),393
C-H,N#CCC1[CH]C(=O)OC1=O + [H] (hydrogen atom),400
C-C,[C]#N + [CH2]C1CC(=O)OC1=O,499

NC1CC(=O)OC1=O

bond,radicals formed,bond dissociation enthalpy (kJ/mol)
C-H,N[C]1CC(=O)OC1=O + [H] (hydrogen atom),329
C-N,[NH2] (amino radical) + O=C1[CH]CC(=O)O1,335
C-H,NC1[CH]C(=O)OC1=O + [H] (hydrogen atom),401
N-H,[NH]C1CC(=O)OC1=O + [H] (hydrogen atom),423

NCC1CC(=O)OC1=O

bond,radicals formed,bond dissociation enthalpy (kJ/mol)
C-C,[CH2]N + O=C1[CH]CC(=O)O1,330
C-N,[NH2] (amino radical) + [CH2]C1CC(=O)OC1=O,371
C-H,N[CH]C1CC(=O)OC1=O + [H] (hydrogen atom),386
C-H,NC[C]1CC(=O)OC1=O + [H] (hydrogen atom),388
C-H,NCC1[CH]C(=O)OC1=O + [H] (hydrogen atom),402
N-H,[NH]CC1CC(=O)OC1=O + [H] (hydrogen atom),423

Nc1ccc(C2CC(=O)OC2=O)cc1

bond,radicals formed,bond dissociation enthalpy (kJ/mol)
C-H,Nc1ccc([C]2CC(=O)OC2=O)cc1 + [H] (hydrogen atom),323
N-H,[NH]c1ccc(C2CC(=O)OC2=O)cc1 + [H] (hydrogen atom),384
C-H,Nc1ccc(C2[CH]C(=O)OC2=O)cc1 + [H] (hydrogen atom),395
C-C,Nc1cc[c]cc1 + O=C1[CH]CC(=O)O1,406
C-N,[NH2] (amino radical) + O=C1CC(c2cc[c]cc2)C(=O)O1,439
C-H,Nc1c[c]c(C2CC(=O)OC2=O)cc1 + [H] (hydrogen atom),469
C-H,Nc1[c]cc(C2CC(=O)OC2=O)cc1 + [H] (hydrogen atom),475

O=C(O)CC1CC(=O)OC1=O

bond,radicals formed,bond dissociation enthalpy (kJ/mol)
C-C,[CH2]C(=O)O + O=C1[CH]CC(=O)O1,339
C-H,O=C(O)C[C]1CC(=O)OC1=O + [H] (hydrogen atom),385
C-C,O=[C]O + [CH2]C1CC(=O)OC1=O,395
C-H,O=C(O)CC1[CH]C(=O)OC1=O + [H] (hydrogen atom),400
C-H,O=C(O)[CH]C1CC(=O)OC1=O + [H] (hydrogen atom),405
C-O,O=[C]CC1CC(=O)OC1=O + [OH] (hydroxyl radical),464
O-H,[O]C(=O)CC1CC(=O)OC1=O + [H] (hydrogen atom),469

O=C1CC(B(O)O)C(=O)O1

bond,radicals formed,bond dissociation enthalpy (kJ/mol)
C-H,O=C1C[C](B(O)O)C(=O)O1 + [H] (hydrogen atom),373
C-H,O=C1[CH]C(B(O)O)C(=O)O1 + [H] (hydrogen atom),391
C-B,O=C1[CH]CC(=O)O1 + O[B]O,426
O-H,[O]B(O)C1CC(=O)OC1=O + [H] (hydrogen atom),494
B-O,O=C1CC([B]O)C(=O)O1 + [OH] (hydroxyl radical),645

O=C1CC(C(=O)O)C(=O)O1

bond,radicals formed,bond dissociation enthalpy (kJ/mol)
C-C,O=C1[CH]CC(=O)O1 + O=[C]O,347
C-H,O=C1C[C](C(=O)O)C(=O)O1 + [H] (hydrogen atom),377
C-H,O=C1[CH]C(C(=O)O)C(=O)O1 + [H] (hydrogen atom),403
C-O,O=[C]C1CC(=O)OC1=O + [OH] (hydroxyl radical),464
O-H,[O]C(=O)C1CC(=O)OC1=O + [H] (hydrogen atom),470